Conformers (computed, gas phase, atoms numbered as in the SMILES, hydrogens last, ±0.4 kJ/mol)

CC(C)N1CC[C@@H](S(C)(=O)=O)CC1=O:

conformer	shape	ΔE (kJ/mol)
1	C1-C2-N4-C5 73°; C6-C7-S8-C9 -179°	0.0
2	C1-C2-N4-C5 -79°; C6-C7-S8-C9 62°	3.6
3	C1-C2-N4-C5 48°; C6-C7-S8-C9 -66°	3.7
4	C1-C2-N4-C5 59°; C6-C7-S8-C9 72°	3.9
5	C1-C2-N4-C5 65°; C6-C7-S8-C9 -67°	7.0

CC(C)N1CC[C@@H](S)CC1=O:

conformer	shape	ΔE (kJ/mol)
1	C1-C2-N4-C5 -80°; C6-C7-S8-H24 63°	0.0
2	C1-C2-N4-C5 -53°; C6-C7-S8-H24 176°	1.6
3	C1-C2-N4-C5 52°; C6-C7-S8-H24 174°	2.6
4	C1-C2-N4-C5 129°; C6-C7-S8-H24 78°	5.0
5	C1-C2-N4-C5 105°; C6-C7-S8-H24 64°	5.1

CC(C)N1CC[C@@H]([N+](=O)[O-])CC1=O:

conformer	shape	ΔE (kJ/mol)
1	C1-C2-N4-C5 77°; C6-C7-N8-O9 -75°	0.0
2	C1-C2-N4-C5 47°; C6-C7-N8-O9 -120°	2.0
3	C1-C2-N4-C5 133°; C6-C7-N8-O9 -79°	4.7
4	C1-C2-N4-C5 67°; C6-C7-N8-O9 51°	7.1

CC(C)N1CC[C@@H](c2ccccc2)CC1=O:

conformer	shape	ΔE (kJ/mol)
1	C1-C2-N4-C5 46°; C6-C7-C8-C9 57°	0.0
2	C1-C2-N4-C5 105°; C6-C7-C8-C9 58°	5.0
3	C1-C2-N4-C5 63°; C6-C7-C8-C9 56°	9.8
4	C1-C2-N4-C5 -96°; C6-C7-C8-C9 61°	16.7

CC(C)N1CCCCC1=O:

conformer	shape	ΔE (kJ/mol)
1	C1-C2-N4-C5 73°	0.0
2	C1-C2-N4-C5 106°	3.8
3	C1-C2-N4-C5 -64°	7.4
4	C1-C2-N4-C5 -137°	14.3

C[C@@H]1CCN(C#N)C(=O)C1:

conformer	shape	ΔE (kJ/mol)
1	differs in other angles	0.0
2	differs in other angles	3.4
3	differs in other angles	11.4
4	differs in other angles	11.5